Conformers (computed, isolated molecules, atoms numbered as in the SMILES, hydrogens last, from a machine-learned potential, ±0.4 kJ/mol)

CC(=O)[C@H]1CCCSN(C(=O)C#C[C@@](F)(Cl)c2nnon2)[C@@H]1C:

conformer: shape | ΔE (kJ/mol)
1: C1-C2-C4-C5 84°; S8-N9-C10-O11 -172°; C13-C14-C17-N18 -55° | 0.00
2: C1-C2-C4-C5 85°; S8-N9-C10-O11 -172°; C13-C14-C17-N18 -57° | 0.15
3: C1-C2-C4-C5 -68°; S8-N9-C10-O11 -175°; C13-C14-C17-N18 177° | 1.28
4: C1-C2-C4-C5 -68°; S8-N9-C10-O11 -175°; C13-C14-C17-N18 -56° | 2.60
5: C1-C2-C4-C5 86°; S8-N9-C10-O11 4°; C13-C14-C17-N18 -48° | 4.94

CC(=O)[C@H]1CCCc2ccccc21:

1: C1-C2-C4-C5 -59° | 0.00
2: C1-C2-C4-C5 -120° | 1.96
3: C1-C2-C4-C5 88° | 3.99
4: C1-C2-C4-C5 162° | 5.04

CC(=O)[C@H]1CCCc2ccncc21:

1: C1-C2-C4-C5 -177° | 0.00
2: C1-C2-C4-C5 -62° | 1.40
3: C1-C2-C4-C5 -128° | 1.50
4: C1-C2-C4-C5 88° | 1.98
5: C1-C2-C4-C5 90° | 5.15

CC(=O)[C@H]1CCCc2nncc(C(=O)Nc3ccccc3)c21:

1: C1-C2-C4-C5 83°; C11-C12-C13-O14 -133°; C12-C13-N15-C16 178°; C13-N15-C16-C17 -161° | 0.00
2: C1-C2-C4-C5 80°; C11-C12-C13-O14 -138°; C12-C13-N15-C16 178°; C13-N15-C16-C17 -168° | 3.03
3: C1-C2-C4-C5 56°; C11-C12-C13-O14 -66°; C12-C13-N15-C16 175°; C13-N15-C16-C17 -174°; hydrogen bond N15-H···O3 2.08 Å | 4.15
4: C1-C2-C4-C5 -118°; C11-C12-C13-O14 137°; C12-C13-N15-C16 179°; C13-N15-C16-C17 177° | 10.77

CC(=O)[C@H]1CCN(B(O)O)CCS1:

1: C1-C2-C4-C5 160°; C6-N7-B8-O9 -6°; N7-B8-O9-H22 8°; N7-B8-O10-H23 -179° | 0.00
2: C1-C2-C4-C5 156°; C6-N7-B8-O9 -11°; N7-B8-O9-H22 172°; N7-B8-O10-H23 179° | 2.79
3: C1-C2-C4-C5 162°; C6-N7-B8-O9 -12°; N7-B8-O9-H22 170°; N7-B8-O10-H23 178° | 2.97
4: C1-C2-C4-C5 176°; C6-N7-B8-O9 -178°; N7-B8-O9-H22 -180°; N7-B8-O10-H23 178° | 18.64
5: C1-C2-C4-C5 171°; C6-N7-B8-O9 1°; N7-B8-O9-H22 176°; N7-B8-O10-H23 178° | 18.71

CC(=O)[C@H]1CCN(/C(C)=N/OC(F)(F)F)C[C@H]1C=O:

1: C1-C2-C4-C5 14°; C6-N7-C8-C9 48°; C8-N10-O11-C12 178°; N10-O11-C12-F13 -180°; C16-C17-C18-O19 132° | 0.00
2: C1-C2-C4-C5 -168°; C6-N7-C8-C9 47°; C8-N10-O11-C12 175°; N10-O11-C12-F13 180°; C16-C17-C18-O19 145° | 2.83
3: C1-C2-C4-C5 47°; C6-N7-C8-C9 175°; C8-N10-O11-C12 -176°; N10-O11-C12-F13 -61°; C16-C17-C18-O19 -35° | 3.53